Computed enthalpies of isomers of C16H23NO4S (gas phase, 298.15 K, from a machine-learned potential, ±0.3 kcal/mol)

isomer: enthalpy above the lowest of these (kcal/mol)
- COC(=O)[C@H]1O[C@H]2SCC[C@H](C(=O)N[C@]34CCC[C@@H]3CC4)[C@@H]21: 25.1
- COC(=O)[C@H]1O[C@H]2SCC[C@H](C(=O)N[C@]34CCC[C@H]3CC4)[C@@H]21: 3.0
- COC(=O)[C@H]1O[C@H]2SCC[C@H](C(=O)N[C@@]34CCC[C@@H]3CC4)[C@@H]21: 2.3
- COC(=O)[C@H]1O[C@H]2SCC[C@@H](C(=O)N[C@]34CCC[C@H]3CC4)[C@@H]21: 0.0